Torsional profiles of COc1cccs1 (calculated, gas phase, the rest relaxed at each angle, atoms numbered as in the SMILES, hydrogens last, machine-learned potential, ±0.4 kJ/mol)

C1-O2-C3-C4 angle (degrees): torsional energy (kJ/mol)
-150: 5
-120: 7
-90: 8
-60: 9
-30: 4
0: 0
30: 4
60: 9
90: 8
120: 7
150: 5
180: 3